Calculated enthalpies of isomers (gas phase, 298.15 K):

**C20H35O2P (±0.3 kcal/mol)**

isomer,relative enthalpy (kcal/mol)
C[C@H]1CCCC[C@H]1C(=O)C[C@H]1[C@@H](P(C)C)CC[C@]2(CCO)C[C@H]12,3.8
C[C@H]1CCCC[C@H]1C(=O)C[C@H]1[C@@H]2C[C@]2(CCO)CC[C@H]1P(C)C,2.3
C[C@H]1CCCC[C@H]1C(=O)C[C@@H]1[C@@H](P(C)C)CC[C@]2(CCO)C[C@H]12,0.0

**C11H14O4S (±0.7 kcal/mol)**

isomer,relative enthalpy (kcal/mol)
CS(=O)(=O)COC(=O)CCc1ccccc1,23.4
CC(=O)OCCc1cccc(S(C)(=O)=O)c1,19.0
Cc1ccc([C@H](CS(C)(=O)=O)C(=O)O)cc1,10.1
C[C@H](Cc1cccs1)OC(=O)CCC(=O)O,0.0

**C11H14OS (±0.2 kcal/mol)**

isomer,relative enthalpy (kcal/mol)
CS[C@H](O)/C=C\c1ccc(C)cc1,2.3
CS[C@H](O)/C=C/c1ccc(C)cc1,0.0

**C9H10BClO3 (±0.6 kcal/mol)**

isomer,relative enthalpy (kcal/mol)
COc1cccc2c1[C@H](B(O)O)[C@H]2Cl,29.3
OB(O)C/C(O)=C/c1ccc(Cl)cc1,2.8
OB(O)/C=C(\O)Cc1ccc(Cl)cc1,0.0

**C5H3F3N2S (±0.5 kcal/mol)**

isomer,relative enthalpy (kcal/mol)
FC(F)(F)c1ccc(S)nn1,23.3
FC(F)(F)c1ncncc1S,6.3
FC(F)(F)c1ncc(S)cn1,5.3
FC(F)(F)c1cnc(S)cn1,5.2
FC(F)(F)c1ccnc(S)n1,0.0

**C11H15N (±0.2 kcal/mol)**

isomer,relative enthalpy (kcal/mol)
CCC/C=N\Cc1ccccc1,2.7
CCC/C=N/Cc1ccccc1,0.0

**C9H11F3N2O (±0.7 kcal/mol)**

isomer,relative enthalpy (kcal/mol)
CCOc1nn(C(F)(F)F)c2c1CCC2,31.8
Cc1ccc(NN)c(COC(F)(F)F)c1,25.7
CN(C)c1ncccc1COC(F)(F)F,17.7
CC(C)(C)c1cnc(C(F)(F)F)c(O)n1,2.8
CC(C)(C)c1nccc(OC(F)(F)F)n1,0.0

**C5H9ClO2S2 (±0.5 kcal/mol)**

isomer,relative enthalpy (kcal/mol)
C[S@](=O)CC(=S)OCCCl,36.1
C[S@](=O)CC(=O)SCCCl,23.0
CC(=O)OCSSCCCl,0.0